# Computed conformers (isolated molecules, atoms numbered as in the SMILES, hydrogens last, machine-learned potential, ±0.1 kcal/mol)

## NC/C=C\[C@@H]1C[C@@H]1CCl

conformer: shape, relative energy (kcal/mol)
1: H10-N1-C2-C3 -60°; N1-C2-C3-C4 -119°; C3-C4-C5-C6 173°; C6-C7-C8-Cl9 -157°, 0.00
2: H10-N1-C2-C3 176°; N1-C2-C3-C4 130°; C3-C4-C5-C6 167°; C6-C7-C8-Cl9 -154°, 0.75
3: H10-N1-C2-C3 176°; N1-C2-C3-C4 130°; C3-C4-C5-C6 -59°; C6-C7-C8-Cl9 -155°, 1.20
4: H10-N1-C2-C3 -53°; N1-C2-C3-C4 122°; C3-C4-C5-C6 -60°; C6-C7-C8-Cl9 -154°, 1.22
5: H10-N1-C2-C3 -60°; N1-C2-C3-C4 -121°; C3-C4-C5-C6 -52°; C6-C7-C8-Cl9 -154°, 1.31

## NC/C=C\[C@@H]1C[C@H]1CCl

1: H10-N1-C2-C3 -59°; N1-C2-C3-C4 -96°; C3-C4-C5-C6 -157°; C6-C7-C8-Cl9 147°, 0.00
2: H10-N1-C2-C3 177°; N1-C2-C3-C4 127°; C3-C4-C5-C6 -150°; C6-C7-C8-Cl9 151°, 0.29
3: H10-N1-C2-C3 -54°; N1-C2-C3-C4 123°; C3-C4-C5-C6 -59°; C6-C7-C8-Cl9 150°, 1.82
4: H10-N1-C2-C3 -63°; N1-C2-C3-C4 -118°; C3-C4-C5-C6 129°; C6-C7-C8-Cl9 -81°, 1.89
5: H10-N1-C2-C3 177°; N1-C2-C3-C4 132°; C3-C4-C5-C6 -66°; C6-C7-C8-Cl9 -81°, 2.00